# Molecules in contact (computed, isolated molecules, best geometry found, against the relaxed molecules far apart, ±0.004 eV)

| pair | interaction energy (eV) |
| --- | --- |
| C#CCCS with FC(F)F (fluoroform) | -0.143 |
| CSCCC#N with COC (dimethyl ether) | -0.238 |
| OC=O with CP (methylphosphine) | -0.242 |
| COC[C@@H]1CS1 with ClC(Cl)Cl (chloroform) | -0.250 |
| N/C=N/O with ClC(Cl)Cl (chloroform) | -0.253 |
| CO/C=C/CF with O=c1cc[nH]c(=O)[nH]1 (uracil) | -0.331 |
| C[C@@](N)(O)CF with CC(=O)O (acetic acid) | -0.470 |
| [Br-] (bromide) with N#Cc1ccccc1 (benzonitrile) | -0.615 |